Calculated electron affinities of radicals (gas phase, 298.15 K, machine-learned potential, ±0.03 eV):

radical,anion,electron affinity (eV)
CC(C)(C)c1cccc(C=C[CH]S(C)(=O)=O)c1,CC(C)(C)c1cccc(C=C[CH-]S(C)(=O)=O)c1,2.200
[CH2]S(=O)(=O)CC=Cc1cccc(C(C)(C)C)c1,[CH2-]S(=O)(=O)CC=Cc1cccc(C(C)(C)C)c1,2.474